## Calculated conformers (isolated molecules, atoms numbered as in the SMILES, hydrogens last, from a machine-learned potential, ±0.1 kcal/mol)

### NCN(C(=O)[C@H]1CCCCSCC1)[C@@]1(/C=N\O)CCNC1

conformer	shape	energy above the lowest (kcal/mol)
1	H22-N1-C2-N3 -60°; N1-C2-N3-C4 -65°; C2-N3-C4-O5 157°; N3-C4-C6-C7 158°; C2-N3-C14-C15 -95°; hydrogen bond N1-H···O17 2.08 Å	0.00
2	H22-N1-C2-N3 59°; N1-C2-N3-C4 -76°; C2-N3-C4-O5 175°; N3-C4-C6-C7 146°; C2-N3-C14-C15 12°; hydrogen bond N1-H···O17 2.21 Å	1.24
3	H22-N1-C2-N3 52°; N1-C2-N3-C4 -94°; C2-N3-C4-O5 154°; N3-C4-C6-C7 -48°; C2-N3-C14-C15 24°; hydrogen bond N20-H···O5 2.23 Å	1.43
4	H22-N1-C2-N3 -67°; N1-C2-N3-C4 -72°; C2-N3-C4-O5 161°; N3-C4-C6-C7 160°; C2-N3-C14-C15 20°; hydrogen bond N20-H···O5 2.21 Å	1.79
5	H22-N1-C2-N3 -62°; N1-C2-N3-C4 -64°; C2-N3-C4-O5 169°; N3-C4-C6-C7 147°; C2-N3-C14-C15 -57°	2.84

### O=CC(=O)CCC(=O)c1ccncc1

conformer	shape	energy above the lowest (kcal/mol)
1	O1-C2-C3-O4 171°; C2-C3-C5-C6 -146°; C3-C5-C6-C7 63°; C5-C6-C7-O8 -4°; C6-C7-C9-C10 3°	0.00
2	O1-C2-C3-O4 174°; C2-C3-C5-C6 -160°; C3-C5-C6-C7 65°; C5-C6-C7-O8 2°; C6-C7-C9-C10 -1°	0.02
3	O1-C2-C3-O4 180°; C2-C3-C5-C6 -180°; C3-C5-C6-C7 -180°; C5-C6-C7-O8 0°; C6-C7-C9-C10 180°	1.17
4	O1-C2-C3-O4 -154°; C2-C3-C5-C6 39°; C3-C5-C6-C7 47°; C5-C6-C7-O8 -14°; C6-C7-C9-C10 7°	1.38

### CC/C=C\c1cccc(C(C)C)c1

conformer	shape	energy above the lowest (kcal/mol)
1	C1-C2-C3-C4 -110°; C3-C4-C5-C6 -140°; C8-C9-C10-C11 -110°	0.00
2	C1-C2-C3-C4 -111°; C3-C4-C5-C6 -140°; C8-C9-C10-C11 -57°	0.29
3	C1-C2-C3-C4 -136°; C3-C4-C5-C6 141°; C8-C9-C10-C11 57°	0.36
4	C1-C2-C3-C4 110°; C3-C4-C5-C6 -41°; C8-C9-C10-C11 -62°	0.37
5	C1-C2-C3-C4 136°; C3-C4-C5-C6 38°; C8-C9-C10-C11 60°	0.39

### CS(=O)(=O)/C(CCl)=N/O

conformer	shape	energy above the lowest (kcal/mol)
1	C1-S2-C5-C6 -99°; S2-C5-C6-Cl7 85°; C5-N8-O9-H15 -178°	0.00
2	C1-S2-C5-C6 173°; S2-C5-C6-Cl7 -103°; C5-N8-O9-H15 179°	0.03

15
CS(=O)(=O)/C(CCl)=N/O conformer 1, 0.00 kcal/mol
C 1.98 -0.73 -0.11
S 1.14 0.77 0.28
O 1.30 1.68 -0.82
O 1.50 1.15 1.61
C -0.58 0.29 0.25
C -1.39 0.57 -0.97
Cl -1.16 -0.75 -2.16
N -0.97 -0.30 1.31
O -2.30 -0.68 1.24
H 1.80 -1.45 0.69
H 3.03 -0.48 -0.18
H 1.61 -1.10 -1.07
H -1.05 1.49 -1.44
H -2.44 0.61 -0.73
H -2.45 -1.07 2.10

15
CS(=O)(=O)/C(CCl)=N/O conformer 2, 0.03 kcal/mol
C -0.10 -1.94 -1.13
S 0.60 -0.33 -1.14
O 0.10 0.40 -2.27
O 2.01 -0.42 -0.92
C -0.08 0.46 0.30
C 0.47 1.81 0.64
Cl 1.61 1.69 2.00
N -1.01 -0.16 0.91
O -1.48 0.56 1.99
H 0.33 -2.42 -2.01
H -1.18 -1.87 -1.22
H 0.20 -2.46 -0.23
H -0.33 2.47 0.94
H 1.02 2.22 -0.21
H -2.17 -0.01 2.35

### CS(=O)(=O)/C(CCl)=N\O

conformer	shape	energy above the lowest (kcal/mol)
1	C1-S2-C5-C6 -93°; S2-C5-C6-Cl7 73°; C5-N8-O9-H15 13°; hydrogen bond O9-H···O3 1.77 Å	0.00
2	C1-S2-C5-C6 -114°; S2-C5-C6-Cl7 80°; C5-N8-O9-H15 178°	0.32
3	C1-S2-C5-C6 -129°; S2-C5-C6-Cl7 -73°; C5-N8-O9-H15 177°	1.66
4	C1-S2-C5-C6 -36°; S2-C5-C6-Cl7 -57°; C5-N8-O9-H15 -10°; hydrogen bond O9-H···O3 1.77 Å	4.01
5	C1-S2-C5-C6 -1°; S2-C5-C6-Cl7 -75°; C5-N8-O9-H15 -180°	4.42

15
CS(=O)(=O)/C(CCl)=N\O conformer 1, 0.00 kcal/mol
C -1.00 -1.55 -0.38
S -0.21 -0.14 -1.07
O 0.87 -0.62 -1.91
O -1.19 0.75 -1.59
C 0.57 0.64 0.34
C -0.20 1.71 1.04
Cl -1.55 1.02 2.00
N 1.74 0.38 0.79
O 2.51 -0.56 0.19
H -0.26 -2.16 0.13
H -1.78 -1.22 0.30
H -1.43 -2.09 -1.23
H 0.46 2.23 1.72
H -0.66 2.40 0.33
H 2.12 -0.79 -0.68

15
CS(=O)(=O)/C(CCl)=N\O conformer 2, 0.32 kcal/mol
C 1.17 1.47 -0.47
S -0.49 0.91 -0.61
O -1.36 1.82 0.06
O -0.74 0.54 -1.97
C -0.47 -0.64 0.31
C -0.70 -1.90 -0.47
Cl 0.81 -2.38 -1.29
N -0.28 -0.76 1.56
O -0.01 0.44 2.20
H 1.21 2.40 -1.04
H 1.40 1.65 0.57
H 1.83 0.72 -0.92
H -1.44 -1.75 -1.25
H -0.98 -2.70 0.20
H 0.07 0.17 3.12

15
CS(=O)(=O)/C(CCl)=N\O conformer 3, 1.66 kcal/mol
C 0.74 1.29 -1.38
S -0.26 1.11 0.06
O 0.33 1.83 1.14
O -1.62 1.35 -0.34
C -0.20 -0.66 0.44
C -1.51 -1.34 0.64
Cl -2.21 -0.87 2.21
N 0.85 -1.35 0.60
O 2.02 -0.64 0.43
H 1.78 1.11 -1.12
H 0.38 0.61 -2.15
H 0.58 2.32 -1.69
H -2.23 -1.05 -0.12
H -1.36 -2.42 0.65
H 2.70 -1.29 0.63

15
CS(=O)(=O)/C(CCl)=N\O conformer 4, 4.01 kcal/mol
C -1.58 0.88 0.50
S -0.78 -0.69 0.39
O -0.60 -1.20 1.73
O -1.46 -1.49 -0.58
C 0.86 -0.30 -0.21
C 1.05 0.81 -1.20
Cl 0.09 0.58 -2.69
N 1.93 -0.90 0.15
O 1.90 -1.87 1.10
H -1.68 1.30 -0.50
H -1.02 1.52 1.17
H -2.56 0.66 0.92
H 2.10 0.83 -1.48
H 0.76 1.77 -0.80
H 1.01 -1.89 1.51

### C1CO[C@H]2O[C@H]3CNC[C@H]3[C@@H]2SC1

conformer	shape	energy above the lowest (kcal/mol)
1	differs in other angles	0.00
2	differs in other angles	1.10
3	differs in other angles	1.11
4	differs in other angles	2.49
5	differs in other angles	5.17